## Calculated conformers of CS(=O)(=O)c1nc(C(N)=O)c[nH]1 (gas phase, atoms numbered as in the SMILES, hydrogens last, ±0.4 kJ/mol)

conformer: shape | ΔE (kJ/mol)
- 1: C1-S2-C5-N6 -61°; N6-C7-C8-N9 -1°; C7-C8-N9-H16 -5° | 0.00
- 2: C1-S2-C5-N6 -49°; N6-C7-C8-N9 -157°; C7-C8-N9-H16 28° | 28.61